Bond strengths, calculated (gas phase, 298.15 K, some bonds left out, ±0.5 kcal/mol)

**CN(C)CNC(=O)C(N)CN**

bond  radicals formed                                bond dissociation enthalpy (kcal/mol)
C-C   CN(C)CNC(=O)[CH]N + [CH2]N                     70.2
C-N   C[N]C + [CH2]NC(=O)C(N)CN                      75.4
C-N   methyl radical ([CH3]) + C[N]CNC(=O)C(N)CN     80.7
C-C   CN(C)CN[C]=O + N[CH]CN                         83.6
C-H   CN(C)CNC(=O)[C](N)CN + hydrogen atom ([H])     85.2
C-N   CN(C)CNC(=O)[CH]CN + amino radical ([NH2])     86.3
C-N   [CH2]C(N)C(=O)NCN(C)C + amino radical ([NH2])  89.4
C-H   [CH2]N(C)CNC(=O)C(N)CN + hydrogen atom ([H])   93.0
C-H   CN(C)CNC(=O)C(N)[CH]N + hydrogen atom ([H])    94.3
C-N   [CH2]N(C)C + [NH]C(=O)C(N)CN                   94.6
C-H   CN(C)[CH]NC(=O)C(N)CN + hydrogen atom ([H])    94.7
C-N   CN(C)C[NH] + NCC(N)[C]=O                       100.4
N-H   CN(C)CNC(=O)C(N)C[NH] + hydrogen atom ([H])    101.0
N-H   CN(C)CNC(=O)C([NH])CN + hydrogen atom ([H])    101.8
N-H   CN(C)C[N]C(=O)C(N)CN + hydrogen atom ([H])     112.8

**Cc1ccc(CC(=O)C=CO)cc1**

bond  radicals formed                                    bond dissociation enthalpy (kcal/mol)
C-C   [CH2]c1ccc(C)cc1 + O=[C]C=CO                       75.7
C-H   Cc1ccc([CH]C(=O)C=CO)cc1 + hydrogen atom ([H])     86.0
C-H   [CH2]c1ccc(CC(=O)C=CO)cc1 + hydrogen atom ([H])    89.4
O-H   Cc1ccc(CC(=O)C=C[O])cc1 + hydrogen atom ([H])      94.1
C-C   Cc1cc[c]cc1 + [CH2]C(=O)C=CO                       96.8
C-C   methyl radical ([CH3]) + O=C(C=CO)Cc1cc[c]cc1      103.5
C-C   Cc1ccc(C[C]=O)cc1 + [CH]=CO                        107.9
C-H   Cc1c[c]c(CC(=O)C=CO)cc1 + hydrogen atom ([H])      112.5
C-H   Cc1[c]cc(CC(=O)C=CO)cc1 + hydrogen atom ([H])      112.5
C-H   Cc1ccc(CC(=O)[C]=CO)cc1 + hydrogen atom ([H])      116.4
C-O   [CH]=CC(=O)Cc1ccc(C)cc1 + hydroxyl radical ([OH])  119.4